**Geometry and vibrations (computed, gas phase, Å, at the energy minimum)**

**CS(=O)(=O)[C@H](O)C[C@]1(N)CN[C@@H](C=O)[C@@]1(Cl)Br, C8H14BrClN2O4S**

Vibrational wavenumbers, cm⁻¹: 33, 43, 68, 89, 112, 126, 144, 152, 172, 181, 200, 204, 217, 230, 284, 295, 296, 324, 342, 358, 381, 385, 405, 414, 420, 460, 501, 531, 550, 650, 680, 709, 741, 789, 803, 824, 845, 891, 920, 922, 974, 976, 986, 1006, 1035, 1052, 1072, 1102, 1112, 1146, 1159, 1170, 1202, 1227, 1250, 1274, 1298, 1315, 1337, 1347, 1354, 1367, 1376, 1394, 1404, 1421, 1455, 1464, 1472, 1481, 1518, 1666, 1768, 3005, 3025, 3035, 3038, 3068, 3095, 3105, 3106, 3169, 3198, 3503, 3508, 3588, 3788
Zero-point energy: 6.454 eV
Entropy at 298.15 K (vibrations below 60 cm^-1 counted as 60): 577.2 J/(mol K)
Rotational constants (GHz): 0.490, 0.206, 0.189

31
CS(=O)(=O)[C@H](O)C[C@]1(N)CN[C@@H](C=O)[C@@]1(Cl)Br C8H14BrClN2O4S
C -1.154 3.345 2.196
S -1.297 1.832 1.301
O -0.947 0.761 2.198
O -2.564 1.813 0.623
C -0.023 1.976 0.022
O -0.181 3.234 -0.582
C -0.099 0.862 -1.016
C 0.213 -0.567 -0.566
N -0.894 -1.286 0.045
C 1.440 -0.710 0.348
N 1.968 -2.070 0.143
C 1.245 -2.686 -0.965
C 0.225 -3.701 -0.456
O 0.368 -4.237 0.615
C 0.676 -1.487 -1.725
Cl 2.001 -0.751 -2.667
Br -0.747 -1.919 -2.972
H -1.345 4.180 1.533
H -0.161 3.401 2.634
H -1.908 3.280 2.977
H 0.933 1.988 0.544
H -0.968 3.197 -1.136
H 0.613 1.167 -1.784
H -1.096 0.880 -1.466
H -1.753 -1.139 -0.470
H -1.041 -0.967 0.994
H 1.162 -0.541 1.387
H 2.195 0.025 0.063
H 1.799 -2.647 0.960
H 1.917 -3.238 -1.631
H -0.576 -3.995 -1.147

**CC(C)(C)N1CN[C@H]2[C@H](C[C@H]3CCCS[C@H]32)C1, C14H26N2S**

Vibrational wavenumbers, cm⁻¹: 32, 41, 60, 102, 162, 177, 191, 207, 219, 249, 262, 267, 290, 311, 329, 341, 359, 372, 391, 401, 423, 470, 474, 504, 534, 542, 615, 653, 705, 720, 729, 760, 779, 809, 863, 870, 871, 895, 926, 927, 942, 946, 957, 964, 984, 1015, 1027, 1037, 1046, 1050, 1068, 1088, 1099, 1118, 1129, 1150, 1166, 1173, 1188, 1209, 1212, 1239, 1247, 1262, 1271, 1273, 1288, 1295, 1298, 1313, 1317, 1327, 1339, 1351, 1364, 1369, 1372, 1386, 1392, 1398, 1398, 1405, 1420, 1430, 1475, 1484, 1485, 1490, 1494, 1498, 1500, 1505, 1506, 1510, 1512, 1518, 1532, 2920, 2942, 3018, 3018, 3027, 3032, 3034, 3036, 3037, 3041, 3043, 3044, 3050, 3073, 3085, 3094, 3102, 3107, 3112, 3112, 3114, 3120, 3122, 3123, 3142, 3516
Zero-point energy: 10.646 eV
Entropy at 298.15 K (vibrations below 60 cm^-1 counted as 60): 533.8 J/(mol K)
Rotational constants (GHz): 1.016, 0.228, 0.218

43
CC(C)(C)N1CN[C@H]2[C@H](C[C@H]3CCCS[C@H]32)C1 C14H26N2S
C -3.396 -0.973 1.436
C -2.382 0.019 2.005
C -2.173 -0.279 3.494
C -2.977 1.419 1.843
N -1.131 -0.055 1.214
C -0.060 0.819 1.696
N 0.995 0.992 0.725
C 1.613 -0.282 0.375
C 0.578 -1.369 0.051
C 0.172 -1.050 -1.388
C 1.459 -0.576 -2.084
C 1.217 0.555 -3.073
C 2.492 1.007 -3.788
C 3.711 1.070 -2.856
S 3.247 1.409 -1.142
C 2.428 -0.193 -0.918
C -0.577 -1.393 1.047
H -3.455 -0.874 0.351
H -4.378 -0.764 1.857
H -3.149 -2.005 1.681
H -1.528 0.464 3.964
H -1.730 -1.263 3.643
H -3.132 -0.263 4.015
H -2.373 2.188 2.320
H -3.964 1.452 2.304
H -3.076 1.660 0.786
H -0.468 1.795 1.936
H 0.406 0.410 2.606
H 0.619 1.439 -0.103
H 2.243 -0.574 1.219
H 1.077 -2.343 0.080
H -0.567 -0.246 -1.378
H -0.280 -1.905 -1.891
H 1.910 -1.412 -2.626
H 0.473 0.242 -3.808
H 0.788 1.402 -2.533
H 2.718 0.320 -4.608
H 2.321 1.987 -4.233
H 4.264 0.129 -2.869
H 4.401 1.855 -3.159
H 3.221 -0.942 -0.864
H -1.344 -2.067 0.672
H -0.212 -1.804 2.004

**CC(C)(C)N1CN[C@H]2[C@H](C[C@H]3CCCS[C@@H]32)C1, C14H26N2S**

Vibrational wavenumbers, cm⁻¹: 32, 65, 98, 102, 127, 166, 206, 240, 248, 264, 283, 290, 305, 314, 318, 335, 364, 370, 397, 410, 413, 453, 475, 485, 520, 541, 553, 590, 618, 688, 730, 786, 826, 837, 844, 876, 882, 892, 922, 938, 941, 957, 960, 981, 1001, 1024, 1044, 1046, 1052, 1064, 1087, 1098, 1111, 1114, 1138, 1141, 1158, 1183, 1191, 1208, 1216, 1220, 1242, 1260, 1267, 1275, 1281, 1299, 1304, 1315, 1319, 1331, 1337, 1351, 1355, 1372, 1382, 1387, 1394, 1397, 1402, 1409, 1423, 1431, 1469, 1472, 1484, 1485, 1490, 1492, 1494, 1498, 1500, 1513, 1514, 1527, 1536, 2844, 2943, 3004, 3011, 3017, 3026, 3029, 3029, 3033, 3037, 3038, 3042, 3066, 3071, 3079, 3081, 3096, 3103, 3105, 3108, 3108, 3115, 3120, 3121, 3128, 3550
Zero-point energy: 10.641 eV
Entropy at 298.15 K (vibrations below 60 cm^-1 counted as 60): 529.1 J/(mol K)
Rotational constants (GHz): 1.123, 0.214, 0.193

43
CC(C)(C)N1CN[C@H]2[C@H](C[C@H]3CCCS[C@@H]32)C1 C14H26N2S
C 0.762 -0.842 -3.337
C 0.145 -2.040 -2.602
C -1.195 -2.392 -3.245
C 1.061 -3.253 -2.767
N -0.070 -1.804 -1.161
C 1.143 -1.864 -0.347
N 0.857 -1.269 0.944
C 0.832 0.180 0.835
C -0.072 0.584 -0.362
C -0.966 1.731 0.155
C -0.307 2.188 1.458
C -1.176 2.955 2.438
C -0.425 3.269 3.732
C 0.082 2.021 4.446
S 1.257 1.060 3.456
C 0.181 0.862 2.027
C -0.880 -0.632 -0.817
H 0.937 -1.094 -4.384
H 0.098 0.022 -3.310
H 1.719 -0.556 -2.898
H -1.903 -1.566 -3.207
H -1.046 -2.647 -4.294
H -1.637 -3.246 -2.733
H 1.106 -3.530 -3.820
H 2.078 -3.050 -2.436
H 0.671 -4.100 -2.203
H 1.432 -2.903 -0.196
H 1.991 -1.349 -0.841
H 1.537 -1.568 1.629
H 1.839 0.600 0.688
H 0.551 0.932 -1.186
H -1.968 1.347 0.374
H -1.076 2.539 -0.568
H 0.577 2.790 1.221
H -1.530 3.883 1.984
H -2.063 2.355 2.667
H -1.084 3.812 4.413
H 0.424 3.920 3.513
H 0.613 2.286 5.360
H -0.751 1.372 4.721
H -0.684 0.260 2.328
H -1.562 -0.903 -0.008
H -1.498 -0.356 -1.669

**CN(C)c1nc(C(F)(F)F)cs1, C6H7F3N2S**

Vibrational wavenumbers, cm⁻¹: 38, 66, 109, 122, 148, 166, 176, 249, 289, 309, 360, 364, 403, 468, 532, 550, 593, 616, 709, 710, 747, 751, 855, 916, 969, 1088, 1100, 1129, 1168, 1177, 1195, 1207, 1256, 1308, 1378, 1418, 1450, 1467, 1492, 1502, 1508, 1517, 1587, 1606, 3001, 3017, 3092, 3113, 3139, 3168, 3275
Zero-point energy: 3.631 eV
Entropy at 298.15 K (vibrations below 60 cm^-1 counted as 60): 452.6 J/(mol K)
Rotational constants (GHz): 1.618, 0.498, 0.410

19
CN(C)c1nc(C(F)(F)F)cs1 C6H7F3N2S
C 0.958 0.481 -2.564
N 1.122 0.266 -1.143
C 2.048 1.145 -0.448
C 0.049 -0.167 -0.427
N -0.031 -0.107 0.874
C -1.204 -0.679 1.290
C -1.482 -0.719 2.757
F -0.551 -1.409 3.421
F -2.663 -1.298 3.005
F -1.517 0.506 3.288
C -2.038 -1.161 0.338
S -1.338 -0.894 -1.212
H 0.336 1.354 -2.786
H 0.507 -0.397 -3.025
H 1.939 0.624 -3.009
H 2.282 0.723 0.524
H 2.956 1.224 -1.041
H 1.624 2.142 -0.300
H -2.997 -1.633 0.460